# Bond dissociation enthalpies, computed (gas phase, 298.15 K, ±0.7 kcal/mol)

## CS(=O)(=O)c1c(Br)cccc1-c1ccccc1

| bond | radicals formed | bond dissociation enthalpy (kcal/mol) |
| --- | --- | --- |
| C-S | [CH3] + O=[S](=O)c1c(Br)cccc1-c1ccccc1 | 66.7 |
| C-S | C[S](=O)=O + Brc1[c]c(-c2ccccc2)ccc1 | 71.9 |
| C-Br | CS(=O)(=O)c1[c]cccc1-c1ccccc1 + [Br] | 74.8 |
| C-H | [CH2]S(=O)(=O)c1c(Br)cccc1-c1ccccc1 + [H] | 102.7 |
| C-C | CS(=O)(=O)c1[c]cccc1Br + [c]1ccccc1 | 112.0 |
| C-H | CS(=O)(=O)c1c(Br)cccc1-c1[c]cccc1 + [H] | 112.4 |
| C-H | CS(=O)(=O)c1c(Br)cccc1-c1c[c]ccc1 + [H] | 112.7 |
| C-H | CS(=O)(=O)c1c(Br)cccc1-c1cc[c]cc1 + [H] | 113.0 |
| C-H | CS(=O)(=O)c1c(Br)c[c]cc1-c1ccccc1 + [H] | 113.0 |
| C-H | CS(=O)(=O)c1c(Br)[c]ccc1-c1ccccc1 + [H] | 113.8 |
| C-H | CS(=O)(=O)c1c(-c2ccccc2)[c]ccc1Br + [H] | 113.9 |

## O=C(Nc1nnc(OCNO)[nH]1)NC1CCC2CCCC2C1

| bond | radicals formed | bond dissociation enthalpy (kcal/mol) |
| --- | --- | --- |
| C-O | [O]c1nnc(NC(=O)NC2CCC3CCCC3C2)[nH]1 + [CH2]NO | 57.8 |
| N-O | [NH]COc1nnc(NC(=O)NC2CCC3CCCC3C2)[nH]1 + [OH] | 66.0 |
| C-N | [CH2]Oc1nnc(NC(=O)NC2CCC3CCCC3C2)[nH]1 + [NH]O | 75.2 |
| O-H | [O]NCOc1nnc(NC(=O)NC2CCC3CCCC3C2)[nH]1 + [H] | 77.6 |
| C-N | O=[C]NC1CCC2CCCC2C1 + [NH]c1nnc(OCNO)[nH]1 | 78.7 |
| N-H | O=C(Nc1nnc(OC[N]O)[nH]1)NC1CCC2CCCC2C1 + [H] | 84.3 |
| N-H | O=C([N]c1nnc(OCNO)[nH]1)NC1CCC2CCCC2C1 + [H] | 86.1 |
| N-H | O=C(NC1=NN=C(OCNO)[N]1)NC1CCC2CCCC2C1 + [H] | 87.0 |
| C-N | [NH]C(=O)Nc1nnc(OCNO)[nH]1 + [CH]1CCC2CCCC2C1 | 92.2 |
| C-H | O=C(Nc1nnc(OCNO)[nH]1)NC1CCC2CCC[C]2C1 + [H] | 94.4 |
| C-H | O=C(Nc1nnc(OCNO)[nH]1)NC1CC[C]2CCCC2C1 + [H] | 94.6 |
| C-H | O=C(Nc1nnc(OCNO)[nH]1)NC1CCC2CC[CH]C2C1 + [H] | 95.8 |
| C-H | O=C(N[C]1CCC2CCCC2C1)Nc1nnc(OCNO)[nH]1 + [H] | 96.0 |
| C-H | O=C(Nc1nnc(OCNO)[nH]1)NC1CCC2C[CH]CC2C1 + [H] | 96.0 |
| C-H | O=C(Nc1nnc(OCNO)[nH]1)NC1CCC2[CH]CCC2C1 + [H] | 97.7 |
| C-N | O=[C]Nc1nnc(OCNO)[nH]1 + [NH]C1CCC2CCCC2C1 | 98.4 |
| C-H | O=C(Nc1nnc(OCNO)[nH]1)NC1C[CH]C2CCCC2C1 + [H] | 98.8 |
| C-H | O=C(Nc1nnc(O[CH]NO)[nH]1)NC1CCC2CCCC2C1 + [H] | 98.9 |
| C-H | O=C(Nc1nnc(OCNO)[nH]1)NC1[CH]CC2CCCC2C1 + [H] | 99.7 |
| C-H | O=C(Nc1nnc(OCNO)[nH]1)NC1[CH]C2CCCC2CC1 + [H] | 101.0 |
| N-H | O=C([N]C1CCC2CCCC2C1)Nc1nnc(OCNO)[nH]1 + [H] | 102.0 |
| C-O | O=C(Nc1nn[c][nH]1)NC1CCC2CCCC2C1 + [O]CNO | 111.5 |
| C-N | [NH]C(=O)NC1CCC2CCCC2C1 + ONCOc1nn[c][nH]1 | 115.7 |

## N#Cc1c(F)cc(S(=O)(=O)C2CCCC2)cc1CO

| bond | radicals formed | bond dissociation enthalpy (kcal/mol) |
| --- | --- | --- |
| C-S | N#Cc1c(F)cc([S](=O)=O)cc1CO + [CH]1CCCC1 | 71.5 |
| C-S | N#Cc1c(F)c[c]cc1CO + O=[S](=O)C1CCCC1 | 80.6 |
| C-O | [CH2]c1cc(S(=O)(=O)C2CCCC2)cc(F)c1C#N + [OH] | 80.7 |
| C-H | N#Cc1c(F)cc(S(=O)(=O)C2CCCC2)cc1[CH]O + [H] | 80.9 |
| C-H | N#Cc1c(F)cc(S(=O)(=O)[C]2CCCC2)cc1CO + [H] | 95.0 |
| C-H | N#Cc1c(F)cc(S(=O)(=O)C2[CH]CCC2)cc1CO + [H] | 96.9 |
| C-H | N#Cc1c(F)cc(S(=O)(=O)C2C[CH]CC2)cc1CO + [H] | 97.4 |
| C-C | N#Cc1[c]cc(S(=O)(=O)C2CCCC2)cc1F + [CH2]O | 102.5 |
| O-H | N#Cc1c(F)cc(S(=O)(=O)C2CCCC2)cc1C[O] + [H] | 105.7 |
| C-H | N#Cc1c(CO)[c]c(S(=O)(=O)C2CCCC2)cc1F + [H] | 115.5 |
| C-H | N#Cc1c(F)[c]c(S(=O)(=O)C2CCCC2)cc1CO + [H] | 117.5 |
| C-F | N#Cc1[c]cc(S(=O)(=O)C2CCCC2)cc1CO + [F] | 125.6 |
| C-C | [C]#N + O=S(=O)(c1cc(F)[c]c(CO)c1)C1CCCC1 | 133.8 |